## Bond dissociation enthalpies of COC(=O)c1cccc([N+](=O)[O-])n1, calculated (isolated molecules, 298.15 K, ±0.6 kcal/mol)

bond: radicals formed | bond dissociation enthalpy (kcal/mol)
- C-N: COC(=O)c1ccc[c]n1 + O=[N+][O-] | 65.7
- C-O: methyl radical ([CH3]) + [O]C(=O)c1cccc([N+](=O)[O-])n1 | 89.5
- C-H: [CH2]OC(=O)c1cccc([N+](=O)[O-])n1 + hydrogen atom ([H]) | 99.5
- C-C: CO[C]=O + O=[N+]([O-])c1ccc[c]n1 | 101.1
- C-O: methoxy radical (C[O]) + O=[C]c1cccc([N+](=O)[O-])n1 | 101.8
- C-H: COC(=O)c1c[c]cc([N+](=O)[O-])n1 + hydrogen atom ([H]) | 113.5
- C-H: COC(=O)c1cc[c]c([N+](=O)[O-])n1 + hydrogen atom ([H]) | 115.6
- C-H: COC(=O)c1[c]ccc([N+](=O)[O-])n1 + hydrogen atom ([H]) | 116.0